Geometry, computed (isolated molecules, Å, at the energy minimum)

**C#Cc1cccc(C(=O)OCC(C)C)c1, C13H14O2**

29
C13H14O2
C -2.7111 1.4559 -0.0665
C 3.0559 -2.1048 -1.5290
C 0.8457 -1.8464 0.1485
C -0.5732 1.9390 1.1529
C 2.5875 -0.8424 -1.1914
H -3.2604 1.3424 0.8704
H 3.0606 0.0536 -1.5652
H 2.7820 -4.2246 -1.2954
O -0.0357 0.6487 0.8118
C 0.1132 -5.2686 0.7476
C 2.4245 -3.2389 -1.0347
H -2.5801 3.7541 1.4892
H -0.0096 -1.7449 0.7981
C 1.4822 -0.7150 -0.3521
C -2.0610 3.8098 0.5303
O 1.5199 1.6640 -0.4590
H -0.3713 -6.1336 1.1270
H -1.0175 2.5316 -0.8332
C 1.3147 -3.1171 -0.1925
H -1.2412 4.5210 0.6291
H 3.9122 -2.2082 -2.1793
H -3.4094 1.8160 -0.8213
H -2.3571 0.4725 -0.3712
H -1.0741 1.7826 2.1075
C -1.5585 2.4344 0.1106
H -2.7624 4.2030 -0.2041
H 0.2479 2.6419 1.2781
C 0.6635 -4.2847 0.3172
C 1.0127 0.6590 -0.0235

Rotational constants (GHz): 1.119, 0.300, 0.250

**CCOS(=O)(=O)O, C2H6O4S**

13
C2H6O4S
O -0.1598 -2.8577 0.5775
S -0.2734 -1.7798 -0.3283
H 1.7305 -2.1833 -0.7740
O 1.0064 -1.7690 -1.2590
H -1.3173 0.8172 -0.4889
O -0.0740 -0.4868 0.5236
H 1.0696 1.7940 1.1713
C -0.2839 0.7841 -0.1542
H -0.1246 2.8369 0.3900
O -1.3705 -1.6151 -1.2021
H 0.3756 0.8218 -1.0201
C 0.0339 1.8616 0.8469
H -0.6123 1.7761 1.7173

Rotational constants (GHz): 4.547, 1.500, 1.474

**CC(C)c1cc(-c2cccs2)[nH]n1, C10H12N2S**

25
C10H12N2S
H -2.6396 -1.0341 -3.4541
H -2.6196 -1.1054 -1.6946
C -0.2465 -2.1378 -2.6843
C 1.8146 1.1124 2.7639
H -0.1386 1.3097 5.4881
C 1.6104 1.3201 4.1535
H 2.4016 1.5265 4.8569
C -0.6915 -0.6790 -2.5856
N 1.2692 1.1652 -0.2647
H -2.5422 0.4574 -2.5093
S -0.6987 0.8732 3.1574
H -0.3132 -0.1393 -3.4553
H -1.1975 -0.8060 0.3997
C 0.4698 0.5994 0.6712
H 2.7831 1.1177 2.2861
C -2.2136 -0.5795 -2.5600
N 0.9488 0.8068 -1.5223
C -0.4266 -0.1867 -0.0247
H -0.5837 -2.6982 -1.8111
C -0.0820 -0.0233 -1.3858
H 0.8385 -2.2114 -2.7354
H -0.6690 -2.6086 -3.5723
C 0.6484 0.8541 2.0887
H 1.9818 1.8548 -0.1139
C 0.2959 1.2120 4.5079

Rotational constants (GHz): 1.885, 0.344, 0.312

**C[C@@H](Br)CCB(O)O, C4H10BBrO2**

18
C4H10BBrO2
C 0.6742 -0.4167 1.2017
O 2.9790 0.7625 1.0505
O 2.0895 -0.1695 -0.8914
H 2.8155 0.9391 1.9764
Br -1.6722 1.8543 0.7274
H -1.8685 -0.7120 -2.0978
H 2.9216 0.1652 -1.2337
C -0.5234 -0.7411 0.3130
H -0.2320 -1.4983 -0.4204
H 0.3802 0.3004 1.9718
H -1.3402 -1.1604 0.9038
H -0.2624 0.9037 -1.0536
H -2.5800 0.9016 -1.9473
C -2.2103 0.0448 -1.3897
H 0.9639 -1.3241 1.7432
C -1.0595 0.4297 -0.4876
B 1.9557 0.0913 0.4403
H -3.0311 -0.3705 -0.8067

Rotational constants (GHz): 2.039, 0.739, 0.622

**NCC(=O)CC(=O)F, C4H6FNO2**

14
C4H6FNO2
H -1.8587 0.8432 -1.1895
C -0.2582 -0.5519 -0.9598
H 1.0929 -1.2221 2.0091
C -1.1237 0.5769 -0.4319
F -1.0646 2.7646 0.3967
C -0.3011 1.7854 -0.1187
N 0.8052 -0.5859 1.2809
H 0.0987 -2.2324 0.2272
H 1.5244 0.1183 1.1915
C 0.6243 -1.2966 0.0246
O 0.8593 1.9507 -0.2846
H -1.6374 0.2835 0.4828
H 1.5423 -1.5568 -0.5066
O -0.3033 -0.8769 -2.1216

Rotational constants (GHz): 3.009, 1.529, 1.231